**Conformers, computed (isolated molecules, atoms numbered as in the SMILES, hydrogens last, from a machine-learned potential, ±0.4 kJ/mol)**

c1ccc2c(N[C@@H]3N[C@H]4CCNC[C@@H]34)nncc2c1:

conformer	shape	ΔE (kJ/mol)
1	C4-C5-N6-C7 172°; C5-N6-C7-N8 -75°	0.0
2	C4-C5-N6-C7 -173°; C5-N6-C7-N8 166°	9.2
3	C4-C5-N6-C7 172°; C5-N6-C7-N8 -178°	12.5
4	C4-C5-N6-C7 71°; C5-N6-C7-N8 174°	16.8
5	C4-C5-N6-C7 71°; C5-N6-C7-N8 -179°	20.5

CC(=O)[C@@H]1O[C@@H]1C:

conformer	shape	ΔE (kJ/mol)
1	C1-C2-C4-O5 -11°	0.0
2	C1-C2-C4-O5 -166°	3.1

CC#C[C@H]1CC[C@H](c2ccc(C#N)cc2)CC1:

conformer	shape	ΔE (kJ/mol)
1	C6-C7-C8-C9 118°; C3 on C4 equatorial; C8 on C7 equatorial	0.0
2	C6-C7-C8-C9 -61°	26.0
3	C6-C7-C8-C9 113°	26.0
4	C6-C7-C8-C9 -73°	28.6
5	C6-C7-C8-C9 108°	28.7